Bond dissociation enthalpies (calculated, isolated molecules, 298.15 K, machine-learned potential, ±0.02 eV)

C=CCOCC(=O)OC:

bond	radicals formed	bond dissociation enthalpy (eV)
C-C	[CH]=C (vinyl radical) + [CH2]OCC(=O)OC	4.253
C-O	[CH2]C=C (allyl radical) + COC(=O)C[O]	3.136
C-O	C=CC[O] + [CH2]C(=O)OC	3.463
C-C	[CH2]OCC=C + CO[C]=O	3.827
C-O	C=CCOC[C]=O + C[O] (methoxy radical)	4.302
C-O	C=CCOCC([O])=O + [CH3] (methyl radical)	3.834
C-H	[CH]=CCOCC(=O)OC + [H] (hydrogen atom)	4.824
C-H	C=[C]COCC(=O)OC + [H] (hydrogen atom)	4.729
C-H	C=C[CH]OCC(=O)OC + [H] (hydrogen atom)	3.551
C-H	C=CCO[CH]C(=O)OC + [H] (hydrogen atom)	3.830
C-H	[CH2]OC(=O)COCC=C + [H] (hydrogen atom)	4.315

C=CCOCC(C)(C)C:

bond	radicals formed	bond dissociation enthalpy (eV)
C-C	[CH]=C (vinyl radical) + [CH2]OCC(C)(C)C	4.198
C-O	[CH2]C=C (allyl radical) + CC(C)(C)C[O]	3.037
C-O	C=CC[O] + [CH2]C(C)(C)C	3.794
C-C	[CH2]OCC=C + C[C](C)C (tert-butyl radical)	3.685
C-C	C=CCOC[C](C)C + [CH3] (methyl radical)	3.844
C-H	[CH]=CCOCC(C)(C)C + [H] (hydrogen atom)	4.842
C-H	C=[C]COCC(C)(C)C + [H] (hydrogen atom)	4.724
C-H	C=C[CH]OCC(C)(C)C + [H] (hydrogen atom)	3.489
C-H	C=CCO[CH]C(C)(C)C + [H] (hydrogen atom)	4.168
C-H	[CH2]C(C)(C)COCC=C + [H] (hydrogen atom)	4.443

C=CCOCC(C)C:

bond	radicals formed	bond dissociation enthalpy (eV)
C-C	[CH]=C (vinyl radical) + [CH2]OCC(C)C	4.196
C-O	[CH2]C=C (allyl radical) + CC(C)C[O]	3.053
C-O	C=CC[O] + [CH2]C(C)C	3.764
C-C	[CH2]OCC=C + C[CH]C (isopropyl radical)	3.716
C-C	C=CCOC[CH]C + [CH3] (methyl radical)	3.897
C-H	[CH]=CCOCC(C)C + [H] (hydrogen atom)	4.831
C-H	C=[C]COCC(C)C + [H] (hydrogen atom)	4.732
C-H	C=C[CH]OCC(C)C + [H] (hydrogen atom)	3.488
C-H	C=CCO[CH]C(C)C + [H] (hydrogen atom)	4.149
C-H	C=CCOC[C](C)C + [H] (hydrogen atom)	4.245
C-H	[CH2]C(C)COCC=C + [H] (hydrogen atom)	4.424

C=CCOCC(N)=O:

bond	radicals formed	bond dissociation enthalpy (eV)
C-C	[CH]=C (vinyl radical) + [CH2]OCC(N)=O	4.230
C-O	[CH2]C=C (allyl radical) + NC(=O)C[O]	3.050
C-O	C=CC[O] + [CH2]C(N)=O	3.615
C-C	[CH2]OCC=C + N[C]=O	3.683
C-N	C=CCOC[C]=O + [NH2] (amino radical)	4.362
C-H	[CH]=CCOCC(N)=O + [H] (hydrogen atom)	4.827
C-H	C=[C]COCC(N)=O + [H] (hydrogen atom)	4.740
C-H	C=C[CH]OCC(N)=O + [H] (hydrogen atom)	3.521
C-H	C=CCO[CH]C(N)=O + [H] (hydrogen atom)	3.867
N-H	C=CCOCC([NH])=O + [H] (hydrogen atom)	5.042

C=CCOCC1CC1:

bond	radicals formed	bond dissociation enthalpy (eV)
C-C	[CH]=C (vinyl radical) + [CH2]OCC1CC1	4.192
C-O	[CH2]C=C (allyl radical) + [O]CC1CC1	3.032
C-O	C=CC[O] + [CH2]C1CC1	3.613
C-C	[CH2]OCC=C + [CH]1CC1	4.152
C-H	[CH]=CCOCC1CC1 + [H] (hydrogen atom)	4.825
C-H	C=[C]COCC1CC1 + [H] (hydrogen atom)	4.724
C-H	C=C[CH]OCC1CC1 + [H] (hydrogen atom)	3.488
C-H	C=CCO[CH]C1CC1 + [H] (hydrogen atom)	4.057
C-H	C=CCOC[C]1CC1 + [H] (hydrogen atom)	4.645
C-H	C=CCOCC1[CH]C1 + [H] (hydrogen atom)	4.728

C=CCOCCC:

bond	radicals formed	bond dissociation enthalpy (eV)
C-C	[CH]=C (vinyl radical) + [CH2]OCCC	4.182
C-O	[CH2]C=C (allyl radical) + CCC[O]	3.046
C-O	C=CC[O] + [CH2]CC	3.736
C-C	[CH2]OCC=C + [CH2]C (ethyl radical)	3.738
C-C	[CH2]COCC=C + [CH3] (methyl radical)	3.915
C-H	[CH]=CCOCCC + [H] (hydrogen atom)	4.818
C-H	C=[C]COCCC + [H] (hydrogen atom)	4.710
C-H	C=C[CH]OCCC + [H] (hydrogen atom)	3.476
C-H	C=CCO[CH]CC + [H] (hydrogen atom)	4.131
C-H	C=CCOC[CH]C + [H] (hydrogen atom)	4.328
C-H	[CH2]CCOCC=C + [H] (hydrogen atom)	4.402